Calculated positions (Å), relaxed molecules. Atoms in no particular order

atom x y z
C1 0.593 -0.693 -1.961
H2 -1.197 -1.690 -1.369
C3 -0.602 -2.179 1.357
H4 0.340 4.282 0.253
H5 -0.421 -3.086 1.910
O6 0.692 3.520 0.731
H7 -0.990 0.017 -0.086
C8 -0.449 -1.506 -2.124
O9 -0.964 2.551 -0.427
H10 1.330 -1.469 1.337
F11 -1.892 -2.040 1.009
H12 1.415 1.251 1.319
O13 0.918 0.053 -0.873
H14 1.326 -0.541 -2.740
C15 0.045 -0.025 0.253
C16 0.354 1.207 1.078
C17 -0.058 2.465 0.359
H18 -0.552 -2.008 -3.073
H19 -0.201 1.171 2.017
C20 0.312 -1.279 1.027

Bonds of each atom but hydrogen, with their lengths:
C1: C8 1.332, O13 1.359, H14 1.080
C3: H5 1.078, F11 1.343, C20 1.324
O6: H4 0.966, C17 1.347
C8: C1 1.332, H2 1.079, H18 1.079
O9: C17 1.203
F11: C3 1.343
O13: C1 1.359, C15 1.427
C15: H7 1.090, O13 1.427, C16 1.515, C20 1.498
C16: H12 1.089, C15 1.515, C17 1.506, H19 1.091
C17: O6 1.347, O9 1.203, C16 1.506
C20: C3 1.324, H10 1.081, C15 1.498

Double bonds: C1=C8, C3=C20, O9=C17

SMILES: C=CO[C@@H](/C=C\F)CC(=O)O

Atoms in the order of the SMILES: C8, C1, O13, C15, C20, C3, F11, C16, C17, O9, O6


atom x y z
H1 0.068 -0.335 -2.399
C2 -0.383 -0.423 1.024
H3 -1.503 -2.270 -0.530
H4 0.796 1.978 1.461
C5 0.062 -0.035 -0.342
C6 -1.464 -2.509 -2.619
H7 -2.098 -3.383 -2.627
H8 1.109 -1.884 1.311
H9 1.807 3.673 0.129
H10 -1.811 0.007 2.576
H11 -2.463 0.056 0.928
H12 -1.466 1.375 1.504
C13 -1.137 -1.891 -1.475
H14 3.068 2.741 -0.209
H15 2.183 0.973 1.190
O16 1.158 1.647 -1.612
C17 -0.297 -0.712 -1.450
H18 -1.100 -2.145 -3.571
N19 2.387 2.938 0.514
H20 -0.080 -1.648 2.711
C21 -1.597 0.291 1.548
C22 1.578 1.758 0.731
C23 0.249 -1.371 1.719
C24 0.935 1.171 -0.516

Bonds of each atom but hydrogen, with their lengths:
C2: C5 1.488, C21 1.503, C23 1.335
C5: C2 1.488, C17 1.347, C24 1.499
C6: H7 1.080, C13 1.341, H18 1.082
C13: H3 1.082, C6 1.341, C17 1.448
O16: C24 1.216
C17: H1 1.084, C5 1.347, C13 1.448
N19: H9 1.012, H14 1.013, C22 1.447
C21: C2 1.503, H10 1.088, H11 1.091, H12 1.093
C22: H4 1.092, H15 1.092, N19 1.447, C24 1.521
C23: C2 1.335, H8 1.081, H20 1.081
C24: C5 1.499, O16 1.216, C22 1.521

Double bonds: C2=C23, C5=C17, C6=C13, O16=C24

SMILES: C=C/C=C(\C(=C)C)C(=O)CN

Atoms in the order of the SMILES: C6, C13, C17, C5, C2, C23, C21, C24, O16, C22, N19